Computed electron affinities of radicals (isolated molecules, 298.15 K, ±0.02 eV):

radical                  anion                     electron affinity (eV)
FCC#CC[S]                FCC#CC[S-]                2.431
N#C[CH]C#CCC#N           N#C[CH-]C#CCC#N           2.447
N#C[CH]C#CCC(=O)O        N#C[CH-]C#CCC(=O)O        2.590
N#CCC#C[CH]C(=O)O        N#CCC#C[CH-]C(=O)O        2.435
N#CCC#CCC([O])=O         N#CCC#CCC(=O)[O-]         3.876
N#C[CH]C#CCC(F)(F)F      N#C[CH-]C#CCC(F)(F)F      2.326
N#C[CH]C#CCCN            N#C[CH-]C#CCCN            2.027
N#CCC#CCC[NH]            N#CCC#CCC[NH-]            1.156
N#C[CH]C#CCCO            N#C[CH-]C#CCCO            2.160
N#CCC#CCC[O]             N#CCC#CCC[O-]             2.293
N#C[CH]C#CCS             N#C[CH-]C#CCS             2.214
N#CCC#CC[S]              N#CCC#CC[S-]              2.523
N#C[CH]C#CC[N+](=O)[O-]  N#C[CH-]C#CC[N+](=O)[O-]  2.662